## Geometry (computed, gas phase, Å, at the energy minimum)

### COC(=O)CC(C)(C)C1CNC1, C9H17NO2

Rotational constants (GHz): 1.246, 0.735, 0.572

29
C9H17NO2
H 2.447 0.531 2.186
H -0.546 1.198 -2.249
H -0.665 -3.883 -1.859
H 1.623 -0.548 0.143
H 1.676 2.606 0.406
C 1.373 0.397 2.069
C -1.287 -3.027 -1.623
N 0.851 -0.890 2.587
H 0.383 -0.822 3.481
H -0.152 -1.997 1.013
H -1.778 1.144 0.447
C 0.287 1.081 -0.259
H -1.228 2.610 -0.349
H 0.832 0.092 -2.105
H 2.287 1.614 -0.923
C 0.846 0.007 0.673
O -0.432 -1.886 -1.746
H -1.059 -0.586 1.609
H -2.119 -2.952 -2.317
C 1.397 2.100 -0.519
C -0.062 -0.993 1.424
C -0.076 0.443 -1.617
O -2.204 -0.621 -1.212
C -0.925 1.806 0.323
H -1.676 -3.100 -0.611
C -1.037 -0.710 -1.500
H -0.683 2.255 1.287
H 1.068 2.858 -1.231
H 0.855 1.273 2.472

### CC(C)(C)c1cc(CCc2ccc(Br)nn2)cnn1, C14H17BrN4

Rotational constants (GHz): 0.407, 0.234, 0.170

36
C14H17BrN4
C -0.353 1.437 -2.334
C 1.383 -2.251 1.008
C 0.154 -1.898 3.156
C 0.673 2.512 1.156
H 1.049 -1.495 3.624
N 1.508 1.791 1.900
C -1.108 -2.185 1.024
C -0.653 0.629 0.671
H 1.363 -3.329 1.170
H 0.912 3.566 1.093
N -1.319 -0.581 -2.923
H -1.285 3.342 -2.543
H 1.394 -2.071 -0.069
H -1.138 -3.257 1.213
N -1.437 0.713 -2.603
H -1.131 -2.041 -0.058
H 1.800 1.515 -2.168
C 0.154 -1.602 1.654
H -0.718 -1.453 3.638
C 0.251 -0.099 1.446
H 0.122 -2.976 3.319
H -1.494 0.148 0.192
H -2.011 -1.746 1.451
H 2.297 -1.845 1.438
H -1.359 3.826 -0.081
C 1.073 -0.425 -2.725
C -0.615 2.834 -1.851
C 0.939 0.901 -2.396
C -1.258 2.805 -0.450
Br -0.047 -2.956 -3.370
H -2.255 2.374 -0.538
H 2.029 -0.921 -2.785
H 0.324 3.387 -1.814
C -0.116 -1.117 -2.967
N 1.304 0.484 2.030
C -0.433 1.982 0.493

### COC(CCCO)(OC)c1ccco1, C10H16O4

Rotational constants (GHz): 0.779, 0.575, 0.418

30
C10H16O4
H 1.442 -1.128 -2.573
C -2.906 -0.863 1.611
O 1.094 -1.726 -0.221
C 1.296 3.088 0.301
C 0.253 -0.604 -0.334
C 0.408 1.919 -0.084
H 2.019 0.565 -0.579
H 1.458 0.432 1.071
O 1.748 3.020 1.646
H -0.486 1.924 0.547
H -3.958 -0.913 1.829
H 1.233 -3.723 -0.412
C 0.657 -0.378 -2.667
O -0.691 -0.822 1.890
C 1.125 0.585 0.046
H 0.979 3.047 2.218
C -1.897 -0.912 2.514
O -0.299 -0.502 -1.629
H 0.058 2.064 -1.108
H 2.201 3.091 -0.307
C -2.283 -0.733 0.327
C 0.448 -2.974 -0.424
H 1.110 0.616 -2.680
H -2.751 -0.662 -0.637
H 0.772 4.031 0.120
C -0.948 -0.716 0.558
H -1.863 -1.009 3.583
H -0.071 -2.999 -1.383
H -0.267 -3.184 0.373
H 0.117 -0.531 -3.596

### CN(C)[C@]12CCCN[C@H]1C[C@H]2NC(=O)c1ccccc1, C16H23N3O

Rotational constants (GHz): 0.706, 0.181, 0.166

43
C16H23N3O
H -2.166 -1.525 2.006
H 1.845 -3.419 1.506
H 2.626 -3.466 -0.068
H 0.229 0.667 3.997
C 0.764 -0.908 1.089
C 0.071 -1.579 2.318
C -1.749 2.355 -4.661
N -1.051 0.191 -0.424
H -1.395 0.052 2.278
H 1.575 -0.034 4.873
H -1.038 1.127 -0.063
C -0.660 -0.884 0.444
N 1.861 -1.610 0.434
C -2.322 3.474 -4.064
C -2.231 2.372 -1.923
C 1.243 0.496 1.481
C 1.073 -0.024 3.907
C 1.778 -3.059 0.481
H 2.942 -1.582 -1.352
H -0.842 -1.810 -0.099
H -0.007 -2.652 2.159
H -0.988 0.362 -4.338
C -1.268 0.020 -1.755
H 0.394 1.178 1.599
C 2.004 -1.193 -0.959
C 2.001 0.462 2.802
H -2.584 4.334 -4.663
O -1.157 -1.063 -2.310
H 0.863 -3.462 0.022
C -2.568 3.478 -2.695
H 2.858 -0.210 2.713
H -2.461 2.379 -0.866
H 1.181 -1.552 -1.590
H -3.029 4.337 -2.230
H 1.863 0.906 0.685
H 2.034 -0.107 -1.033
H 2.382 1.456 3.044
H -1.562 2.346 -5.726
N 0.545 -1.365 3.665
C -1.648 1.252 -2.518
C -1.420 1.247 -3.893
H 1.272 -2.040 3.865
C -1.258 -0.945 1.861

### CN(C)[C@]12CCCN[C@H]1C[C@@H]2NC(=O)c1ccccc1, C16H23N3O

Rotational constants (GHz): 0.782, 0.177, 0.164

43
C16H23N3O
H -1.446 0.742 -2.495
H -0.821 0.245 -0.614
H 3.885 -1.036 1.933
C 1.417 -0.041 2.578
C 0.923 0.220 1.142
H -0.185 -1.765 1.256
H 1.780 2.583 0.448
C 3.801 0.057 1.848
C -3.185 0.452 -3.701
C 0.286 -1.077 0.555
H 2.222 -2.097 0.738
C 1.684 -1.472 0.028
C 0.855 2.665 1.014
C -4.206 -0.417 -4.070
C -3.337 -2.076 -2.556
H -0.846 1.701 2.830
H 4.787 0.476 2.048
C 2.792 0.557 2.867
H 1.703 -1.934 -0.955
H -4.937 -0.111 -4.805
C -2.321 -1.203 -2.170
H 1.800 0.526 -0.805
H -5.068 -2.362 -3.786
H -1.737 2.243 1.406
H -3.366 -3.058 -2.105
N -0.628 -0.739 -0.504
C -1.070 1.468 1.782
H 2.763 1.646 2.826
H -3.116 1.431 -4.155
O -1.224 -2.880 -0.884
C -2.246 0.062 -2.753
C 2.076 0.029 0.127
H 4.071 0.232 -0.174
N 0.113 1.416 0.938
N 3.386 0.497 0.521
H 0.246 3.465 0.593
C -1.348 -1.690 -1.139
H 3.109 0.271 3.871
H -1.597 0.515 1.744
C -4.279 -1.683 -3.497
H 0.675 0.320 3.292
H 1.482 -1.121 2.733
H 1.107 2.944 2.047

### CN(C)[C@]12CCCN[C@@H]1C[C@@H]2NC(=O)c1ccccc1, C16H23N3O

Rotational constants (GHz): 0.844, 0.173, 0.169

43
C16H23N3O
C 2.862 -0.837 -1.559
H -0.352 -1.095 2.537
C 4.193 -0.820 -1.144
C 4.539 -2.992 -2.126
N -1.176 -0.558 0.638
C 2.019 0.353 -1.216
C 3.217 -3.008 -2.555
H -0.095 -2.240 1.216
H -2.351 0.631 2.940
H -1.783 1.813 -2.359
H -3.041 3.313 1.683
C 2.379 -1.935 -2.272
H -0.398 2.622 1.677
H 2.839 -3.850 -3.118
N 0.673 0.154 -1.263
C -0.743 1.605 1.880
C -2.146 1.670 -0.132
C -3.246 2.241 1.824
C 5.026 -1.896 -1.420
H -3.226 -0.773 0.231
H 0.242 2.112 -0.841
H 0.822 -0.731 1.261
H -1.804 2.719 -0.092
O 2.523 1.426 -0.920
C -1.651 1.170 -1.492
C -0.151 -1.178 1.459
H -2.351 -2.251 0.666
H -4.169 2.152 2.396
C -2.464 -1.186 0.879
H 1.362 -1.947 -2.638
C -1.013 0.906 0.556
C -2.086 1.643 2.634
N -3.431 1.575 0.520
H 0.327 -0.791 -1.228
H -4.137 2.078 -0.005
H 4.551 0.048 -0.610
C -0.251 1.145 -0.807
H 5.189 -3.827 -2.346
H -2.821 -1.094 1.913
H -1.983 2.232 3.547
H 6.055 -1.879 -1.090
H 0.021 1.126 2.490
H -1.973 0.154 -1.713